**Isomers of C8H14N2O2, computed (isolated molecules, 298.15 K, ±0.01 eV)**

{"isomer": "CN(C)CC(=O)/C=C\\CC(N)=O", "delta_h_relative_to_the_lowest_isomer_listed_ev": 0.000}
{"isomer": "CN(C)CC(=O)/C=C/CC(N)=O", "delta_h_relative_to_the_lowest_isomer_listed_ev": 0.084}